## Reaction enthalpies from bond strengths (computed, gas phase, 298.15 K, bond dissociation enthalpies in kJ/mol, machine-learned potential, ±2 kJ/mol)

COCC(O)CC(C)C + BrBr → CC(C)CC(O)Br + COCBr: ΔH -33.8 kJ/mol
  broken: C-C in COCC(O)CC(C)C 356.6, Br-Br in BrBr 192.5
  formed: C-Br in CC(C)CC(O)Br 292.9, C-Br in COCBr 290.0

COCC(O)CN(C)C + N → CN(C)CC(N)O + COC: ΔH 23.5 kJ/mol
  broken: C-C in COCC(O)CN(C)C 343.0, N-H in N 448.6
  formed: C-N in CN(C)CC(N)O 366.1, C-H in COC 402.0